Computed reaction enthalpies from bond strengths (gas phase, 298.15 K, bond dissociation enthalpies in kcal/mol, ±0.5 kcal/mol):

CS(=O)(=O)CC#CCF + hydrogen, [H][H] → CC#CCS(C)(=O)=O + hydrogen fluoride, F
Broken: C-F in CS(=O)(=O)CC#CCF 97.6, H-H in hydrogen, [H][H] 104.1
Formed: C-H in CC#CCS(C)(=O)=O 91.3, F-H in hydrogen fluoride, F 136.3
ΔH = 201.7 - 227.6 = -25.9 kcal/mol

CS(=O)(=O)CC#CCN + hydrogen sulfide, S → CS(=O)(=O)CS + aminomethylacetylene, C#CCN
Broken: C-C in CS(=O)(=O)CC#CCN 125.5, S-H in hydrogen sulfide, S 90.9
Formed: C-S in CS(=O)(=O)CS 77.1, C-H in aminomethylacetylene, C#CCN 132.8
ΔH = 216.4 - 209.9 = 6.5 kcal/mol